Effects of one substituent, calculated (gas phase, 298.15 K, machine-learned potential, ±2 kJ/mol)

Bond dissociation enthalpy

substituent: molecule; product; bond dissociation enthalpy (kJ/mol)
dimethylphosphino: CP(C)CCCCO; [CH2]CP(C)C + [CH2]CO; 365.7
bromo: OCCCCBr; [CH2]CO + [CH2]CBr; 367.7
methylthio: CSCCCCO; [CH2]CSC + [CH2]CO; 370.0
mercapto: OCCCCS; [CH2]CO + [CH2]CS; 370.1
tert-butyl: CC(C)(C)CCCCO; [CH2]CC(C)(C)C + [CH2]CO; 370.2
H: CCCCO; [CH2]C + [CH2]CO; 371.0
methyl: CCCCCO; [CH2]CC + [CH2]CO; 372.0
isopropyl: CC(C)CCCCO; [CH2]CC(C)C + [CH2]CO; 372.0
ethyl: CCCCCCO; [CH2]CCC + [CH2]CO; 372.3
cyclopropyl: OCCCCC1CC1; [CH2]CO + [CH2]CC1CC1; 372.4
benzyl: OCCCCCc1ccccc1; [CH2]CO + [CH2]CCc1ccccc1; 372.7
allyl: C=CCCCCCO; [CH2]CCC=C + [CH2]CO; 373.0
formyl: O=CCCCCO; [CH2]CC=O + [CH2]CO; 373.4
vinyl: C=CCCCCO; [CH2]CC=C + [CH2]CO; 374.2
methoxycarbonyl: COC(=O)CCCCO; [CH2]CC(=O)OC + [CH2]CO; 375.0
chloro: OCCCCCl; [CH2]CO + [CH2]CCl; 375.1
hydroxymethyl: OCCCCCO; [CH2]CO + [CH2]CCO; 376.0
phenyl: OCCCCc1ccccc1; [CH2]CO + [CH2]Cc1ccccc1; 376.2
4-pyridyl: OCCCCc1ccncc1; [CH2]CO + [CH2]Cc1ccncc1; 377.1
trifluoromethyl: OCCCCC(F)(F)F; [CH2]CO + [CH2]CC(F)(F)F; 378.0
aminomethyl: NCCCCCO; [CH2]CCN + [CH2]CO; 378.8
ethynyl: C#CCCCCO; C#CC[CH2] + [CH2]CO; 379.3
peroxycarboxy: O=C(CCCCO)OO; [CH2]CC(=O)OO + [CH2]CO; 379.4
fluoro: OCCCCF; [CH2]CO + [CH2]CF; 379.5
acetoxy: CC(=O)OCCCCO; [CH2]COC(C)=O + [CH2]CO; 379.8
nitrosooxy: O=NOCCCCO; [CH2]CON=O + [CH2]CO; 380.0
methylsulfonyl: CS(=O)(=O)CCCCO; [CH2]CS(C)(=O)=O + [CH2]CO; 380.9
hydroxy: OCCCCO; [CH2]CO + [CH2]CO; 381.5
cyano: N#CCCCCO; [CH2]CC#N + [CH2]CO; 382.4
carboxy: O=C(O)CCCCO; [CH2]CC(=O)O + [CH2]CO; 382.8
acetyl: CC(=O)CCCCO; [CH2]CC(C)=O + [CH2]CO; 383.1
nitro: O=[N+]([O-])CCCCO; [CH2]C[N+](=O)[O-] + [CH2]CO; 385.0
methoxy: COCCCCO; [CH2]COC + [CH2]CO; 385.3
amino: NCCCCO; [CH2]CN + [CH2]CO; 387.3
dimethylamino: CN(C)CCCCO; [CH2]CN(C)C + [CH2]CO; 387.4
carbamoyl: NC(=O)CCCCO; [CH2]CC(N)=O + [CH2]CO; 387.7
acetamido: CC(=O)NCCCCO; [CH2]CNC(C)=O + [CH2]CO; 391.1
dimethoxyphosphoryloxy: COP(=O)(OC)OCCCCO; [CH2]COP(=O)(OC)OC + [CH2]CO; 392.2
sulfooxy: O=S(=O)(O)OCCCCO; [CH2]COS(=O)(=O)O + [CH2]CO; 399.2

Deprotonation enthalpy

substituent: molecule; product; deprotonation enthalpy (kJ/mol)
carboxy: O=C(O)CNS(=O)(=O)CCO; O=C(O)CNS(=O)(=O)[CH-]CO; 1456.1
methylsulfonyl: CS(=O)(=O)CNS(=O)(=O)CCO; CS(=O)(=O)CNS(=O)(=O)[CH-]CO; 1457.0
cyano: N#CCNS(=O)(=O)CCO; N#CCNS(=O)(=O)[CH-]CO; 1460.8
nitro: O=[N+]([O-])CNS(=O)(=O)CCO; O=[N+]([O-])CNS(=O)(=O)[CH-]CO; 1462.7
trifluoromethyl: O=S(=O)(CCO)NCC(F)(F)F; O=S(=O)([CH-]CO)NCC(F)(F)F; 1476.1
bromo: O=S(=O)(CCO)NCBr; O=S(=O)([CH-]CO)NCBr; 1479.2
acetamido: CC(=O)NCNS(=O)(=O)CCO; CC(=O)NCNS(=O)(=O)[CH-]CO; 1482.5
hydroxymethyl: O=S(=O)(CCO)NCCO; O=S(=O)([CH-]CO)NCCO; 1483.9
hydroxy: O=S(=O)(CCO)NCO; O=S(=O)([CH-]CO)NCO; 1484.1
methylthio: CSCNS(=O)(=O)CCO; CSCNS(=O)(=O)[CH-]CO; 1485.6
chloro: O=S(=O)(CCO)NCCl; O=S(=O)([CH-]CO)NCCl; 1486.1
mercapto: O=S(=O)(CCO)NCS; O=S(=O)([CH-]CO)NCS; 1487.9
ethynyl: C#CCNS(=O)(=O)CCO; C#CCNS(=O)(=O)[CH-]CO; 1488.0
formyl: O=CCNS(=O)(=O)CCO; O=CCNS(=O)(=O)[CH-]CO; 1493.0
methoxycarbonyl: COC(=O)CNS(=O)(=O)CCO; COC(=O)CNS(=O)(=O)[CH-]CO; 1493.7
methoxy: COCNS(=O)(=O)CCO; COCNS(=O)(=O)[CH-]CO; 1496.9
acetoxy: CC(=O)OCNS(=O)(=O)CCO; CC(=O)OCNS(=O)(=O)[CH-]CO; 1496.9
acetyl: CC(=O)CNS(=O)(=O)CCO; CC(=O)CNS(=O)(=O)[CH-]CO; 1498.9
fluoro: O=S(=O)(CCO)NCF; O=S(=O)([CH-]CO)NCF; 1499.7
phenyl: O=S(=O)(CCO)NCc1ccccc1; O=S(=O)([CH-]CO)NCc1ccccc1; 1500.1
carbamoyl: NC(=O)CNS(=O)(=O)CCO; NC(=O)CNS(=O)(=O)[CH-]CO; 1500.4
tert-butyl: CC(C)(C)CNS(=O)(=O)CCO; CC(C)(C)CNS(=O)(=O)[CH-]CO; 1503.0
isopropyl: CC(C)CNS(=O)(=O)CCO; CC(C)CNS(=O)(=O)[CH-]CO; 1505.0
H: CNS(=O)(=O)CCO; CNS(=O)(=O)[CH-]CO; 1506.2
cyclopropyl: O=S(=O)(CCO)NCC1CC1; O=S(=O)([CH-]CO)NCC1CC1; 1509.0
ethyl: CCCNS(=O)(=O)CCO; CCCNS(=O)(=O)[CH-]CO; 1509.1
methyl: CCNS(=O)(=O)CCO; CCNS(=O)(=O)[CH-]CO; 1509.2
amino: NCNS(=O)(=O)CCO; NCNS(=O)(=O)[CH-]CO; 1513.0
vinyl: C=CCNS(=O)(=O)CCO; C=CCNS(=O)(=O)[CH-]CO; 1514.0
aminomethyl: NCCNS(=O)(=O)CCO; NCCNS(=O)(=O)[CH-]CO; 1514.8
dimethylamino: CN(C)CNS(=O)(=O)CCO; CN(C)CNS(=O)(=O)[CH-]CO; 1517.6
benzyl: O=S(=O)(CCO)NCCc1ccccc1; O=S(=O)([CH-]CO)NCCc1ccccc1; 1519.4